Conformers of N#CC[C@H]1CC[C@H](C#N)CC1, computed (isolated molecules, atoms numbered as in the SMILES, hydrogens last, machine-learned potential, ±0.004 eV)

conformer: shape | relative energy (eV)
1: C2-C3-C4-C5 -62°; C3 on C4 equatorial; C8 on C7 equatorial | 0.000
2: C2-C3-C4-C5 60°; C3 on C4 equatorial; C8 on C7 equatorial | 0.011
3: C2-C3-C4-C5 176°; C3 on C4 axial; C8 on C7 axial | 0.069
4: C2-C3-C4-C5 -64°; C3 on C4 axial; C8 on C7 axial | 0.111
5: C2-C3-C4-C5 -66° | 0.241